Calculated deprotonation enthalpies (isolated molecules, 298.15 K, ±0.6 kcal/mol)

COC(=O)c1cccc2cc(C(=O)O)ccc12:

ion formed: atom | deprotonation enthalpy (kcal/mol)
COC(=O)c1cccc2cc(C(=O)[O-])ccc12: O | 336.9

COC(=O)c1cccnc1NN:

COC(=O)c1cccnc1[N-]N: N | 355.9
COC(=O)c1cccnc1N[NH-]: N | 370.0

COC(=O)c1ccnc(C(N)NCc2cc[nH]c2)c1OC:

COC(=O)c1ccnc(C(N)NCc2cc[n-]c2)c1OC: N | 352.3
COC(=O)c1ccnc(C(N)[N-]Cc2cc[nH]c2)c1OC: N | 377.9
COC(=O)c1ccnc(C([NH-])NCc2cc[nH]c2)c1OC: N | 380.7

COC(=O)c1cn[nH]c1:

COC(=O)c1cn[n-]c1: N | 341.8

COC(=O)c1cnc(S(=O)(=O)Nc2nnc(CO)o2)cc1C(=O)O:

COC(=O)c1cnc(S(=O)(=O)[N-]c2nnc(CO)o2)cc1C(=O)O: N | 316.3
COC(=O)c1cnc(S(=O)(=O)Nc2nnc(CO)o2)cc1C(=O)[O-]: O | 316.9
COC(=O)c1cnc(S(=O)(=O)Nc2nnc(C[O-])o2)cc1C(=O)O: O | 358.4